Calculated proton affinities (isolated molecules, 298.15 K, ±0.03 eV)

**C(=Nc1ccc2ccccc2n1)C1NCCS1**

ion formed,atom,proton affinity (eV)
C(=Nc1ccc2ccccc2[nH+]1)C1NCCS1,N,10.097
C(=[NH+]c1ccc2ccccc2n1)C1NCCS1,N,10.063
C(=Nc1ccc2ccccc2n1)C1[NH2+]CCS1,N,9.873

**C(=Nc1ccccc1)N1CCCCC1**

ion formed,atom,proton affinity (eV)
C(=[NH+]c1ccccc1)N1CCCCC1,N,10.365